**Heats of reaction (calculated, isolated molecules, 298.15 K, ±0.7 kcal/mol)**

| reaction | type | reaction enthalpy (kcal/mol) | ΔG (kcal/mol) |
| --- | --- | --- | --- |
| C#CC12CC1CCCCC2NC(C)=O + ClCl (chlorine) → C#CC12CC1CCCCC2(Cl)NC(C)=O + Cl (hydrogen chloride) | chlorination of a saturated carbon | -25.5 | -24.1 |
| C#CC12CC1CCCCC2NC(C)=O + O (water) → C#CC12CC1CCCCC2N + CC(=O)O (acetic acid) | hydrolysis of the C(=O)-N bond | 6.5 | 5.3 |
| C#CC12CC1CCCCC2NC(C)=O + ClCl (chlorine) → C#CC12C(NC(C)=O)CCCCC1C2Cl + Cl (hydrogen chloride) | chlorination of a saturated carbon | -26.7 | -26.0 |
| C#CC12CC1CCCCC2NC(C)=O + [H][H] (hydrogen) → C=CC12CC1CCCCC2NC(C)=O | hydrogenation of the C#C bond to C=C | -37.7 | -28.9 |
| C#CC12CCC(N(C)C)C1OC2 + [H][H] (hydrogen) → C=CC12CCC(N(C)C)C1OC2 | hydrogenation of the C#C bond to C=C | -40.5 | -31.6 |
| C#CC12CCC(N(C)C)C1OC2 + ClCl (chlorine) → C#CC12CCC(Cl)(N(C)C)C1OC2 + Cl (hydrogen chloride) | chlorination of a saturated carbon | -38.2 | -37.8 |
| C#CC12CCC(N(C)C)C1OC2 + ClCl (chlorine) → C#CC12COC1C(N(C)C)CC2Cl + Cl (hydrogen chloride) | chlorination of a saturated carbon | -29.7 | -29.4 |
| C#CC12CCC(N(C)C)C1OC2 + C (methane) → C#C (acetylene) + CN(C)C1CCC2(C)COC12 | exchange of groups with methane | 6.0 | 6.2 |
| C#CC12CCC1NCN2 + C (methane) → C#C (acetylene) + CC12CCC1NCN2 | exchange of groups with methane | 6.7 | 6.8 |
| C#CC12CCC1NCN2 + [H][H] (hydrogen) → C=CC12CCC1NCN2 | hydrogenation of the C#C bond to C=C | -40.5 | -31.5 |
| C#CC12CCC1NCN2 + ClCl (chlorine) → C#CC12CCC1NC(Cl)N2 + Cl (hydrogen chloride) | chlorination of a saturated carbon | -35.0 | -34.9 |
| C#CC12CCC1NCN2 + [H][H] (hydrogen) → C#CC1(C)NCNC1C | opening of the four-membered ring with hydrogen | -31.8 | -24.6 |
| C#CC12CCCCC1CN2 + [H][H] (hydrogen) → C=CC12CCCCC1CN2 | hydrogenation of the C#C bond to C=C | -39.8 | -30.7 |
| C#CC12CCCCC1CN2 + C (methane) → C#C (acetylene) + CC12CCCCC1CN2 | exchange of groups with methane | 6.2 | 6.3 |
| C#CC12CCCCC1CN2 + ClCl (chlorine) → C#CC12CCC(Cl)CC1CN2 + Cl (hydrogen chloride) | chlorination of a saturated carbon | -32.0 | -31.5 |
| C#CC12CCCCC1CN2 + ClCl (chlorine) → C#CC12CCCC(Cl)C1CN2 + Cl (hydrogen chloride) | chlorination of a saturated carbon | -32.1 | -31.6 |